# Enthalpies of isomers (computed, gas phase, 298.15 K, from a machine-learned potential, ±0.2 kcal/mol)

## C10H12ClNO4

isomer	ΔH relative to the lowest isomer listed (kcal/mol)
O=[N+]([O-])c1ccc(C[C@H](O)[C@@H](O)CCl)cc1	0.0
O=[N+]([O-])c1ccc(C[C@H](O)[C@H](O)CCl)cc1	0.6

## C10H12O3

isomer	ΔH relative to the lowest isomer listed (kcal/mol)
C=C/C=C(\C(=O)O)C(=O)C1CCC1	0.0
C=C/C=C(/C(=O)O)C(=O)C1CCC1	2.1